# Effects of one substituent (computed, gas phase, 298.15 K, machine-learned potential, ±1.9 kJ/mol)

## Bond dissociation enthalpy

substituent      molecule              product                        bond dissociation enthalpy (kJ/mol)
hydroxymethyl    CC(C)CCCO             CC(C)[CH]CCO + [H]             413.0
isopropyl        CC(C)CCC(C)C          CC(C)[CH]CC(C)C + [H]          413.2
H                CCC(C)C               C[CH]C(C)C + [H]               413.2
dimethylamino    CC(C)CCN(C)C          CC(C)[CH]CN(C)C + [H]          413.2
methyl           CCCC(C)C              CC[CH]C(C)C + [H]              415.0
4-cyanophenyl    CC(C)CCc1ccc(C#N)cc1  CC(C)[CH]Cc1ccc(C#N)cc1 + [H]  415.7
propargyl        C#CCCCC(C)C           C#CCC[CH]C(C)C + [H]           415.7
vinyl            C=CCCC(C)C            C=CC[CH]C(C)C + [H]            415.8
cyclopropyl      CC(C)CCC1CC1          CC(C)[CH]CC1CC1 + [H]          416.0
methoxymethyl    COCCCC(C)C            COCC[CH]C(C)C + [H]            416.1
fluoro           CC(C)CCF              CC(C)[CH]CF + [H]              416.3
phenyl           CC(C)CCc1ccccc1       CC(C)[CH]Cc1ccccc1 + [H]       417.2
trifluoromethyl  CC(C)CCC(F)(F)F       CC(C)[CH]CC(F)(F)F + [H]       418.0
nitro            CC(C)CC[N+](=O)[O-]   CC(C)[CH]C[N+](=O)[O-] + [H]   418.2
acetoxy          CC(=O)OCCC(C)C        CC(=O)OC[CH]C(C)C + [H]        418.5

substituent      molecule                                product                                  bond dissociation enthalpy (kJ/mol)
dimethylamino    CN(C)c1ccc(-c2ccccc2)nc1                CN(C)c1[c]nc(-c2ccccc2)cc1 + [H]         435.0
carbamoyl        NC(=O)c1ccc(-c2ccccc2)nc1               NC(=O)c1[c]nc(-c2ccccc2)cc1 + [H]        436.0
tert-butyl       CC(C)(C)c1ccc(-c2ccccc2)nc1             CC(C)(C)c1[c]nc(-c2ccccc2)cc1 + [H]      439.1
methylthio       CSc1ccc(-c2ccccc2)nc1                   CSc1[c]nc(-c2ccccc2)cc1 + [H]            439.7
methoxy          COc1ccc(-c2ccccc2)nc1                   COc1[c]nc(-c2ccccc2)cc1 + [H]            439.9
acetamido        CC(=O)Nc1ccc(-c2ccccc2)nc1              CC(=O)Nc1[c]nc(-c2ccccc2)cc1 + [H]       440.9
acetyl           CC(=O)c1ccc(-c2ccccc2)nc1               CC(=O)c1[c]nc(-c2ccccc2)cc1 + [H]        442.3
vinyl            C=Cc1ccc(-c2ccccc2)nc1                  C=Cc1[c]nc(-c2ccccc2)cc1 + [H]           442.8
amino            Nc1ccc(-c2ccccc2)nc1                    Nc1[c]nc(-c2ccccc2)cc1 + [H]             443.2
phenyl           c1ccc(-c2ccc(-c3ccccc3)nc2)cc1          [c]1nc(-c2ccccc2)ccc1-c1ccccc1 + [H]     444.2
methyl           Cc1ccc(-c2ccccc2)nc1                    Cc1[c]nc(-c2ccccc2)cc1 + [H]             444.9
ethyl            CCc1ccc(-c2ccccc2)nc1                   CCc1[c]nc(-c2ccccc2)cc1 + [H]            445.3
aminomethyl      NCc1ccc(-c2ccccc2)nc1                   NCc1[c]nc(-c2ccccc2)cc1 + [H]            445.4
mercapto         Sc1ccc(-c2ccccc2)nc1                    Sc1[c]nc(-c2ccccc2)cc1 + [H]             445.9
hydroxymethyl    OCc1ccc(-c2ccccc2)nc1                   OCc1[c]nc(-c2ccccc2)cc1 + [H]            446.2
isopropyl        CC(C)c1ccc(-c2ccccc2)nc1                CC(C)c1[c]nc(-c2ccccc2)cc1 + [H]         446.3
cyclopropyl      c1ccc(-c2ccc(C3CC3)cn2)cc1              [c]1nc(-c2ccccc2)ccc1C1CC1 + [H]         446.4
formyl           O=Cc1ccc(-c2ccccc2)nc1                  O=Cc1[c]nc(-c2ccccc2)cc1 + [H]           447.0
H                2-phenylpyridine (c1ccc(-c2ccccn2)cc1)  [c]1cccc(-c2ccccc2)n1 + [H]              447.1
trifluoromethyl  FC(F)(F)c1ccc(-c2ccccc2)nc1             FC(F)(F)c1[c]nc(-c2ccccc2)cc1 + [H]      450.0
hydroxy          Oc1ccc(-c2ccccc2)nc1                    Oc1[c]nc(-c2ccccc2)cc1 + [H]             450.0
acetoxy          CC(=O)Oc1ccc(-c2ccccc2)nc1              CC(=O)Oc1[c]nc(-c2ccccc2)cc1 + [H]       450.0
fluoro           Fc1ccc(-c2ccccc2)nc1                    Fc1[c]nc(-c2ccccc2)cc1 + [H]             450.5
methoxycarbonyl  COC(=O)c1ccc(-c2ccccc2)nc1              COC(=O)c1[c]nc(-c2ccccc2)cc1 + [H]       450.7
ethynyl          C#Cc1ccc(-c2ccccc2)nc1                  C#Cc1[c]nc(-c2ccccc2)cc1 + [H]           450.8
carboxy          O=C(O)c1ccc(-c2ccccc2)nc1               O=C(O)c1[c]nc(-c2ccccc2)cc1 + [H]        451.1
methylsulfonyl   CS(=O)(=O)c1ccc(-c2ccccc2)nc1           CS(=O)(=O)c1[c]nc(-c2ccccc2)cc1 + [H]    451.4
bromo            Brc1ccc(-c2ccccc2)nc1                   Brc1[c]nc(-c2ccccc2)cc1 + [H]            452.0
chloro           Clc1ccc(-c2ccccc2)nc1                   Clc1[c]nc(-c2ccccc2)cc1 + [H]            452.2
cyano            N#Cc1ccc(-c2ccccc2)nc1                  N#Cc1[c]nc(-c2ccccc2)cc1 + [H]           452.7
nitro            O=[N+]([O-])c1ccc(-c2ccccc2)nc1         O=[N+]([O-])c1[c]nc(-c2ccccc2)cc1 + [H]  455.2

## Deprotonation enthalpy

substituent  molecule                  product                      deprotonation enthalpy (kJ/mol)
acetamido    CC(=O)NNC(=O)NS(C)(=O)=O  CC(=O)N[N-]C(=O)NS(C)(=O)=O  1381.8
2-furyl      CS(=O)(=O)NC(=O)Nc1ccco1  CS(=O)(=O)NC(=O)[N-]c1ccco1  1382.4
vinyl        C=CNC(=O)NS(C)(=O)=O      C=C[N-]C(=O)NS(C)(=O)=O      1413.8
propargyl    C#CCNC(=O)NS(C)(=O)=O     C#CC[N-]C(=O)NS(C)(=O)=O     1424.3
aminomethyl  CS(=O)(=O)NC(=O)NCN       CS(=O)(=O)NC(=O)[N-]CN       1435.1
allyl        C=CCNC(=O)NS(C)(=O)=O     C=CC[N-]C(=O)NS(C)(=O)=O     1437.2
H            CS(=O)(=O)NC(N)=O         CS(=O)(=O)NC([NH-])=O        1447.5